Proton affinities, computed (isolated molecules, 298.15 K, from a machine-learned potential, ±2 kJ/mol)

NCC([SiH3])Cc1ccncc1:

| ion formed | atom | proton affinity (kJ/mol) |
| --- | --- | --- |
| NCC([SiH3])Cc1cc[nH+]cc1 | N | 965.3 |
| [NH3+]CC([SiH3])Cc1ccncc1 | N | 931.5 |

NCCC(CN)c1ccc([N+](=O)[O-])cc1:

| ion formed | atom | proton affinity (kJ/mol) |
| --- | --- | --- |
| NCC(CC[NH3+])c1ccc([N+](=O)[O-])cc1 | N | 971.2 |
| NCCC(C[NH3+])c1ccc([N+](=O)[O-])cc1 | N | 970.7 |

NCCCc1ccco1:

| ion formed | atom | proton affinity (kJ/mol) |
| --- | --- | --- |
| [NH3+]CCCc1ccco1 | N | 950.4 |

C#CC(C)CO:

| ion formed | atom | proton affinity (kJ/mol) |
| --- | --- | --- |
| C#CC(C)C[OH2+] | O | 794.4 |

C#CC(CO)Cc1ccc(C(F)(F)F)cc1:

| ion formed | atom | proton affinity (kJ/mol) |
| --- | --- | --- |
| C#CC(C[OH2+])Cc1ccc(C(F)(F)F)cc1 | O | 815.0 |

C#CC(CO)Cc1ccc(C)cc1:

| ion formed | atom | proton affinity (kJ/mol) |
| --- | --- | --- |
| C#CC(C[OH2+])Cc1ccc(C)cc1 | O | 845.6 |

C#CCC(C)CO:

| ion formed | atom | proton affinity (kJ/mol) |
| --- | --- | --- |
| C#CCC(C)C[OH2+] | O | 828.2 |

C#CCC(CO)CC(C)(C)C:

| ion formed | atom | proton affinity (kJ/mol) |
| --- | --- | --- |
| C#CCC(C[OH2+])CC(C)(C)C | O | 847.2 |

C#CCC(CO)CC(F)(F)F:

| ion formed | atom | proton affinity (kJ/mol) |
| --- | --- | --- |
| C#CCC(C[OH2+])CC(F)(F)F | O | 819.9 |

C#CCC(CO)CCC(=O)O:

| ion formed | atom | proton affinity (kJ/mol) |
| --- | --- | --- |
| C#CCC(C[OH2+])CCC(=O)O | O | 901.9 |
| C#CCC(CO)CCC(O)=[OH+] | O | 874.9 |

C#CCC(CO)CO:

| ion formed | atom | proton affinity (kJ/mol) |
| --- | --- | --- |
| C#CCC(CO)C[OH2+] | O | 866.5 |

C#CCC(O)CO:

| ion formed | atom | proton affinity (kJ/mol) |
| --- | --- | --- |
| C#CCC(O)C[OH2+] | O | 826.1 |
| C#CCC([OH2+])CO | O | 822.5 |